# Reaction enthalpies from bond strengths (calculated, gas phase, 298.15 K, bond dissociation enthalpies in kJ/mol, ±3 kJ/mol)

CC(=O)Nc1ccc2cccc(C#N)c2c1 + [H][H] -> C + N#Cc1cccc2ccc(NC=O)cc12; broken C-C in CC(=O)Nc1ccc2cccc(C#N)c2c1 370, H-H in [H][H] 435; formed C-H in C 438, C-H in N#Cc1cccc2ccc(NC=O)cc12 395; ΔH 805 - 833 = -28 kJ/mol